Reaction thermochemistry, computed (gas phase, 298.15 K, machine-learned potential, ±0.7 kcal/mol)

| reaction | type | heat of reaction (kcal/mol) |
| --- | --- | --- |
| CC(C)(C)CC(=O)OCCl + methane, C -> CC(=O)OCCl + neopentane, CC(C)(C)C | exchange of groups with methane | 3.5 |
| CC(C)(C)CC(=O)OCCl + chlorine, ClCl -> CC(C)(C)CC(=O)OC(Cl)Cl + hydrogen chloride, Cl | chlorination of a saturated carbon | -25.4 |